## Electron affinities of radicals (calculated, isolated molecules, 298.15 K, machine-learned potential, ±2 kJ/mol)

radical           anion              electron affinity (kJ/mol)
C=C(C)C=C(C)[O]   C=C(C)C=C(C)[O-]   174
[O]B(O)C1C=CCCC1  [O-]B(O)C1C=CCCC1  302
CN(C)C(C)(C)C[O]  CN(C)C(C)(C)C[O-]  180
C=CC(CC[O])SC#N   C=CC(CC[O-])SC#N   240